Isomers, computed (isolated molecules, 298.15 K)

C4H6N2O (±0.7 kJ/mol)

isomer	ΔH relative to the lowest isomer listed (kJ/mol)
N#CC/N=C/CO	0.0
N#CC/N=C\CO	21.6

C10H12O3S (±1 kJ/mol)

isomer	ΔH relative to the lowest isomer listed (kJ/mol)
CS(=O)(=O)O/C=C\Cc1ccccc1	0.0
CS(=O)(=O)O/C=C/Cc1ccccc1	6.4

C11H13N3 (±3 kJ/mol)

isomer	ΔH relative to the lowest isomer listed (kJ/mol)
NCc1c[nH]c(Cc2ccccc2)n1	0.0
CN(C)c1c[nH]c(-c2ccccc2)n1	27.4
Cc1ccnn1CCc1cccnc1	58.4
N#C[C@](N)(CC1CC1)c1ccncc1	134.7

C5H7NOS (±0.8 kJ/mol)

isomer	ΔH relative to the lowest isomer listed (kJ/mol)
N#C[C@H]1CO[C@@H](S)C1	0.0
N#C[C@H]1CO[C@H](S)C1	0.1